Vibrations, computed (gas phase, harmonic)

**c1ccc(Oc2cncc3sc4ccccc4c23)cc1, C17H11NOS**

Vibrational wavenumbers, cm⁻¹: 24, 39, 50, 96, 124, 165, 217, 224, 231, 285, 309, 356, 418, 418, 432, 434, 500, 502, 507, 509, 559, 590, 598, 622, 645, 694, 702, 716, 734, 754, 764, 779, 795, 826, 836, 874, 906, 906, 953, 964, 966, 981, 999, 999, 1017, 1028, 1045, 1049, 1096, 1101, 1154, 1164, 1171, 1182, 1188, 1221, 1240, 1262, 1283, 1306, 1323, 1327, 1343, 1356, 1437, 1464, 1479, 1492, 1506, 1527, 1590, 1607, 1617, 1641, 1644, 1650, 3178, 3185, 3186, 3187, 3192, 3198, 3203, 3207, 3208, 3214, 3224
Zero-point energy: 146.8 kcal/mol
Entropy at 298.15 K (vibrations below 60 cm^-1 counted as 60): 509.1 J/(mol K)
Rotational constants (GHz): 0.473, 0.277, 0.198

**c1ccc(Oc2nc[nH]n2)nc1, C7H6N4O**

Vibrational wavenumbers, cm⁻¹: 31, 64, 91, 201, 306, 357, 419, 466, 527, 534, 615, 623, 679, 729, 747, 788, 830, 867, 882, 888, 980, 992, 1006, 1009, 1022, 1062, 1108, 1121, 1159, 1184, 1282, 1298, 1313, 1330, 1360, 1468, 1490, 1493, 1518, 1570, 1631, 1649, 3185, 3197, 3219, 3226, 3272, 3685
Zero-point energy: 83.6 kcal/mol
Entropy at 298.15 K (vibrations below 60 cm^-1 counted as 60): 396.7 J/(mol K)
Rotational constants (GHz): 2.990, 0.567, 0.527

**c1ccc(Oc2ncc(CNc3nc4c(o3)OCCCC4)s2)cc1, C17H17N3O3S**

Vibrational wavenumbers, cm⁻¹: 14, 19, 20, 31, 46, 55, 70, 104, 131, 165, 176, 217, 237, 261, 280, 293, 310, 344, 354, 378, 394, 414, 417, 446, 489, 501, 536, 548, 574, 591, 620, 622, 632, 643, 672, 686, 699, 725, 745, 746, 761, 784, 821, 828, 839, 846, 852, 868, 919, 924, 954, 969, 981, 994, 1001, 1021, 1041, 1044, 1081, 1094, 1108, 1113, 1124, 1150, 1171, 1180, 1189, 1195, 1202, 1222, 1228, 1260, 1275, 1278, 1298, 1311, 1322, 1326, 1338, 1348, 1357, 1386, 1392, 1400, 1416, 1436, 1475, 1477, 1489, 1490, 1496, 1503, 1527, 1534, 1545, 1589, 1645, 1648, 1660, 1737, 3017, 3028, 3031, 3032, 3074, 3078, 3083, 3094, 3125, 3127, 3187, 3196, 3207, 3212, 3214, 3218, 3592
Zero-point energy: 203.3 kcal/mol
Entropy at 298.15 K (vibrations below 60 cm^-1 counted as 60): 621.2 J/(mol K)
Rotational constants (GHz): 0.504, 0.089, 0.082

**c1ccc(Oc2nccnn2)cc1, C9H7N3O**

Vibrational wavenumbers, cm⁻¹: 18, 48, 81, 163, 243, 336, 389, 407, 417, 483, 550, 618, 624, 628, 666, 702, 774, 812, 828, 840, 880, 914, 927, 981, 1001, 1002, 1021, 1029, 1044, 1071, 1093, 1124, 1172, 1181, 1188, 1239, 1320, 1346, 1357, 1405, 1452, 1490, 1530, 1580, 1599, 1647, 1649, 3181, 3188, 3196, 3205, 3211, 3216, 3218
Zero-point energy: 93.3 kcal/mol
Entropy at 298.15 K (vibrations below 60 cm^-1 counted as 60): 413.2 J/(mol K)
Rotational constants (GHz): 2.424, 0.462, 0.442